Computed effects of one substituent (isolated molecules, 298.15 K, ±0.6 kcal/mol):

Bond dissociation enthalpy

| substituent | molecule | product | bond dissociation enthalpy (kcal/mol) |
| --- | --- | --- | --- |
| isopropenyl | C=C(C)c1cc(=O)[nH]c(=O)[nH]1 | C=C(C)c1[c]c(=O)[nH]c(=O)[nH]1 + [H] | 118.7 |
| 2-thienyl | O=c1cc(-c2cccs2)[nH]c(=O)[nH]1 | O=c1[c]c(-c2cccs2)[nH]c(=O)[nH]1 + [H] | 119.2 |
| 2-hydroxyethyl | O=c1cc(CCO)[nH]c(=O)[nH]1 | O=c1[c]c(CCO)[nH]c(=O)[nH]1 + [H] | 119.2 |
| 4-pyridyl | O=c1cc(-c2ccncc2)[nH]c(=O)[nH]1 | O=c1[c]c(-c2ccncc2)[nH]c(=O)[nH]1 + [H] | 119.4 |
| methylsulfinyl | CS(=O)c1cc(=O)[nH]c(=O)[nH]1 | CS(=O)c1[c]c(=O)[nH]c(=O)[nH]1 + [H] | 119.4 |
| H | uracil, O=c1cc[nH]c(=O)[nH]1 | O=c1[c]c[nH]c(=O)[nH]1 + [H] | 119.6 |
| cyanomethyl | N#CCc1cc(=O)[nH]c(=O)[nH]1 | N#CCc1[c]c(=O)[nH]c(=O)[nH]1 + [H] | 119.7 |
| methoxy | COc1cc(=O)[nH]c(=O)[nH]1 | COc1[c]c(=O)[nH]c(=O)[nH]1 + [H] | 119.9 |
| ethynyl | C#Cc1cc(=O)[nH]c(=O)[nH]1 | C#Cc1[c]c(=O)[nH]c(=O)[nH]1 + [H] | 120.5 |
| methylsulfonyl | CS(=O)(=O)c1cc(=O)[nH]c(=O)[nH]1 | CS(=O)(=O)c1[c]c(=O)[nH]c(=O)[nH]1 + [H] | 120.7 |
| phenoxy | O=c1cc(Oc2ccccc2)[nH]c(=O)[nH]1 | O=c1[c]c(Oc2ccccc2)[nH]c(=O)[nH]1 + [H] | 120.8 |
| trifluoromethoxy | O=c1cc(OC(F)(F)F)[nH]c(=O)[nH]1 | O=c1[c]c(OC(F)(F)F)[nH]c(=O)[nH]1 + [H] | 121.0 |

Deprotonation enthalpy

| substituent | molecule | product | deprotonation enthalpy (kcal/mol) |
| --- | --- | --- | --- |
| carboxy | COC(=O)CNC(=O)NCC(=O)O | COC(=O)[CH-]NC(=O)NCC(=O)O | 345.9 |
| cyano | COC(=O)CNC(=O)NCC#N | COC(=O)[CH-]NC(=O)NCC#N | 348.1 |
| bromo | COC(=O)CNC(=O)NCBr | COC(=O)[CH-]NC(=O)NCBr | 349.8 |
| trifluoromethyl | COC(=O)CNC(=O)NCC(F)(F)F | COC(=O)[CH-]NC(=O)NCC(F)(F)F | 350.1 |
| ethynyl | C#CCNC(=O)NCC(=O)OC | C#CCNC(=O)N[CH-]C(=O)OC | 354.2 |
| tert-butyl | COC(=O)CNC(=O)NCC(C)(C)C | COC(=O)[CH-]NC(=O)NCC(C)(C)C | 354.3 |
| methoxycarbonyl | COC(=O)CNC(=O)NCC(=O)OC | COC(=O)[CH-]NC(=O)NCC(=O)OC | 354.7 |
| ethyl | CCCNC(=O)NCC(=O)OC | CCCNC(=O)N[CH-]C(=O)OC | 356.4 |
| amino | COC(=O)CNC(=O)NCN | COC(=O)[CH-]NC(=O)NCN | 356.6 |
| aminomethyl | COC(=O)CNC(=O)NCCN | COC(=O)[CH-]NC(=O)NCCN | 357.6 |
| isopropyl | COC(=O)CNC(=O)NCC(C)C | COC(=O)[CH-]NC(=O)NCC(C)C | 363.7 |
| methyl | CCNC(=O)NCC(=O)OC | CCNC(=O)N[CH-]C(=O)OC | 364.1 |